**Computed conformers (gas phase, atoms numbered as in the SMILES, hydrogens last, machine-learned potential, ±0.4 kJ/mol)**

**CP(C)[C@@H]1CCC[C@@H](S(N)(=O)=O)C[C@](C#N)(C(=O)OCNO)C1**

| conformer | shape | relative energy (kJ/mol) |
| --- | --- | --- |
| 1 | C1-P2-C4-C5 -166°; C7-C8-S9-N10 69°; C8-S9-N10-H38 119°; C13-C14-C17-O18 -16°; C14-C17-O19-C20 168° | 0.0 |
| 2 | C1-P2-C4-C5 -170°; C7-C8-S9-N10 -171°; C8-S9-N10-H38 137°; C13-C14-C17-O18 60°; C14-C17-O19-C20 179° | 6.3 |
| 3 | C1-P2-C4-C5 79°; C7-C8-S9-N10 -58°; C8-S9-N10-H38 113°; C13-C14-C17-O18 95°; C14-C17-O19-C20 177° | 7.5 |
| 4 | C1-P2-C4-C5 -55°; C7-C8-S9-N10 -62°; C8-S9-N10-H38 123°; C13-C14-C17-O18 -13°; C14-C17-O19-C20 179° | 8.3 |
| 5 | C1-P2-C4-C5 -58°; C7-C8-S9-N10 -171°; C8-S9-N10-H38 -116°; C13-C14-C17-O18 58°; C14-C17-O19-C20 -172° | 13.8 |

**CP(C)[C@@H]1CCC[C@H](S(N)(=O)=O)C[C@@](C#N)(C(=O)OCNO)C1**

| conformer | shape | relative energy (kJ/mol) |
| --- | --- | --- |
| 1 | C1-P2-C4-C5 -62°; C7-C8-S9-N10 55°; C8-S9-N10-H38 -120°; C13-C14-C17-O18 150°; C14-C17-O19-C20 167°; hydrogen bond O22-H···O12 1.89 Å | 0.0 |
| 2 | C1-P2-C4-C5 59°; C7-C8-S9-N10 -66°; C8-S9-N10-H38 -121°; C13-C14-C17-O18 20°; C14-C17-O19-C20 -169° | 1.8 |
| 3 | C1-P2-C4-C5 -72°; C7-C8-S9-N10 -71°; C8-S9-N10-H38 -118°; C13-C14-C17-O18 147°; C14-C17-O19-C20 -180°; hydrogen bond O22-H···O11 1.94 Å | 6.7 |
| 4 | C1-P2-C4-C5 -164°; C7-C8-S9-N10 61°; C8-S9-N10-H38 113°; C13-C14-C17-O18 -2°; C14-C17-O19-C20 -177° | 14.6 |
| 5 | C1-P2-C4-C5 -60°; C7-C8-S9-N10 61°; C8-S9-N10-H38 118°; C13-C14-C17-O18 143°; C14-C17-O19-C20 -175° | 23.3 |